Enthalpies of homolysis (computed, gas phase, 298.15 K, ±0.02 eV):

CC(=O)NCP(=O)(O)O:

| bond | radicals formed | enthalpy of homolysis (eV) |
| --- | --- | --- |
| C-P | [CH2]NC(C)=O + O=[P](O)O | 3.797 |
| C-H | CC(=O)N[CH]P(=O)(O)O + hydrogen atom, [H] | 4.018 |
| C-C | methyl radical, [CH3] + O=[C]NCP(=O)(O)O | 4.033 |
| C-N | CC([NH])=O + [CH2]P(=O)(O)O | 4.235 |
| C-H | [CH2]C(=O)NCP(=O)(O)O + hydrogen atom, [H] | 4.279 |
| C-N | acetyl radical, C[C]=O + [NH]CP(=O)(O)O | 4.349 |
| N-H | CC(=O)[N]CP(=O)(O)O + hydrogen atom, [H] | 4.681 |
| O-H | CC(=O)NCP([O])(=O)O + hydrogen atom, [H] | 4.968 |
| O-P | CC(=O)NC[P](=O)O + hydroxyl radical, [OH] | 5.291 |

CC(=O)OCP(=O)(O)O:

| bond | radicals formed | enthalpy of homolysis (eV) |
| --- | --- | --- |
| C-O | CC([O])=O + [CH2]P(=O)(O)O | 3.733 |
| C-P | [CH2]OC(C)=O + O=[P](O)O | 3.848 |
| C-H | CC(=O)O[CH]P(=O)(O)O + hydrogen atom, [H] | 4.267 |
| C-C | methyl radical, [CH3] + O=[C]OCP(=O)(O)O | 4.271 |
| C-H | [CH2]C(=O)OCP(=O)(O)O + hydrogen atom, [H] | 4.289 |
| C-O | acetyl radical, C[C]=O + [O]CP(=O)(O)O | 4.377 |
| O-H | CC(=O)OCP([O])(=O)O + hydrogen atom, [H] | 5.032 |
| O-P | CC(=O)OC[P](=O)O + hydroxyl radical, [OH] | 5.297 |